**Conformers of C=C[C@H]1CCN([C@@H](OCC)N(CNC(N)=O)c2ccnc(C)n2)C1 (calculated, gas phase, atoms numbered as in the SMILES, hydrogens last, machine-learned potential, ±0.4 kJ/mol)**

{"conformer": "1", "shape": "C1-C2-C3-C4 -126°; C5-N6-C7-O8 178°; N6-C7-O8-C9 -164°; C7-O8-C9-C10 -178°; N6-C7-N11-C12 -62°", "delta_e_kj_per_mol": 0.00}
{"conformer": "2", "shape": "C1-C2-C3-C4 8°; C5-N6-C7-O8 54°; N6-C7-O8-C9 -170°; C7-O8-C9-C10 -178°; N6-C7-N11-C12 -56°; hydrogen bond N13-H···N23 2.28 Å", "delta_e_kj_per_mol": 9.57}
{"conformer": "3", "shape": "C1-C2-C3-C4 -126°; C5-N6-C7-O8 170°; N6-C7-O8-C9 64°; C7-O8-C9-C10 100°; N6-C7-N11-C12 156°", "delta_e_kj_per_mol": 9.80}
{"conformer": "4", "shape": "C1-C2-C3-C4 8°; C5-N6-C7-O8 74°; N6-C7-O8-C9 -163°; C7-O8-C9-C10 81°; N6-C7-N11-C12 83°", "delta_e_kj_per_mol": 10.81}
{"conformer": "5", "shape": "C1-C2-C3-C4 121°; C5-N6-C7-O8 -62°; N6-C7-O8-C9 -135°; C7-O8-C9-C10 -72°; N6-C7-N11-C12 -109°; hydrogen bond N13-H···N23 2.30 Å", "delta_e_kj_per_mol": 12.08}